Reaction enthalpies from bond strengths (computed, gas phase, 298.15 K, bond dissociation enthalpies in kcal/mol, ±0.5 kcal/mol)

O=S(=O)(O)OCC1CC1 + chlorine, ClCl → hydrogen chloride, Cl + O=S(=O)(O)OC(Cl)C1CC1
Broken: H-C in O=S(=O)(O)OCC1CC1 98.3, Cl-Cl in chlorine, ClCl 57.8
Formed: H-Cl in hydrogen chloride, Cl 103.0, C-Cl in O=S(=O)(O)OC(Cl)C1CC1 81.7
ΔH = 156.1 - 184.7 = -28.6 kcal/mol

O=S(=O)(O)OCCCl + hydrogen bromide, Br → O=S(=O)(O)OCBr + chloromethane, CCl
Broken: C-C in O=S(=O)(O)OCCCl 89.5, Br-H in hydrogen bromide, Br 87.2
Formed: C-Br in O=S(=O)(O)OCBr 66.9, C-H in chloromethane, CCl 99.1
ΔH = 176.7 - 166.0 = 10.7 kcal/mol

O=S(=O)(O)OCCO + methane, C → CC(O)COS(=O)(=O)O + hydrogen, [H][H]
Broken: C-H in O=S(=O)(O)OCCO 97.7, C-H in methane, C 104.7
Formed: C-C in CC(O)COS(=O)(=O)O 90.2, H-H in hydrogen, [H][H] 104.1
ΔH = 202.4 - 194.3 = 8.1 kcal/mol

O=S(=O)(O)OCO + chloromethane, CCl → methane, C + O=S(=O)(O)OC(O)Cl
Broken: H-C in O=S(=O)(O)OCO 98.9, C-Cl in chloromethane, CCl 83.6
Formed: H-C in methane, C 104.7, C-Cl in O=S(=O)(O)OC(O)Cl 81.4
ΔH = 182.5 - 186.1 = -3.6 kcal/mol

COS(=O)(=O)OCBr + hydrogen, [H][H] → COS(=O)(=O)O + bromomethane, CBr
Broken: O-C in COS(=O)(=O)OCBr 85.7, H-H in hydrogen, [H][H] 104.1
Formed: O-H in COS(=O)(=O)O 108.9, C-H in bromomethane, CBr 100.6
ΔH = 189.8 - 209.5 = -19.7 kcal/mol